**Computed conformers of CC(=O)OCC(=O)OC(=O)Cc1ccc(F)cc1 (gas phase, atoms numbered as in the SMILES, hydrogens last, from a machine-learned potential, ±0.004 eV)**

conformer: shape | relative energy (eV)
1: C1-C2-O4-C5 -175°; C2-O4-C5-C6 78°; O4-C5-C6-O7 -8°; C5-C6-O8-C9 167°; C6-O8-C9-O10 134° | 0.000
2: C1-C2-O4-C5 -177°; C2-O4-C5-C6 66°; O4-C5-C6-O7 25°; C5-C6-O8-C9 -34°; C6-O8-C9-O10 -22° | 0.059
3: C1-C2-O4-C5 176°; C2-O4-C5-C6 -67°; O4-C5-C6-O7 -16°; C5-C6-O8-C9 -174°; C6-O8-C9-O10 -123° | 0.081
4: C1-C2-O4-C5 175°; C2-O4-C5-C6 -66°; O4-C5-C6-O7 -17°; C5-C6-O8-C9 -167°; C6-O8-C9-O10 -138° | 0.097
5: C1-C2-O4-C5 176°; C2-O4-C5-C6 -69°; O4-C5-C6-O7 -18°; C5-C6-O8-C9 28°; C6-O8-C9-O10 9° | 0.108